Relaxed molecules: calculated positions (Å); atoms in the order of the SMILES, hydrogens last

Clc1ccc(CC[C@H](Br)c2cccs2)cc1

Aromatic bonds: C2:C3, C2:C16, C3:C4, C4:C5, C5:C15, C10:C11, C10:S14, C11:C12, C12:C13, C13:S14, C15:C16

Angles: Cl1–C2–C3 120°, Cl1–C2–C16 119°, C3–C2–C16 121°, C2–C3–C4 119°, C3–C4–C5 121°, C4–C5–C6 121°, C4–C5–C15 118°, C6–C5–C15 121°, C5–C6–C7 113°, C6–C7–C8 112°, C7–C8–Br9 108°, C7–C8–C10 115°, Br9–C8–C10 110°, C8–C10–C11 127°, C8–C10–S14 122°, C11–C10–S14 111°, C10–C11–C12 113°, C11–C12–C13 112°, C12–C13–S14 112°, C10–S14–C13 92°, C5–C15–C16 121°, C2–C16–C15 119°

C8 [C@H]: H23, Br9, C10 anticlockwise seen from C7

atom x y z
Cl1 1.145 4.599 2.302
C2 0.455 3.061 1.908
C3 1.283 1.962 1.739
C4 0.718 0.730 1.423
C5 -0.659 0.583 1.282
C6 -1.264 -0.749 0.921
C7 -1.896 -0.762 -0.475
C8 -0.892 -0.411 -1.562
Br9 -1.853 -0.339 -3.285
C10 0.268 -1.331 -1.659
C11 1.588 -0.976 -1.722
C12 2.462 -2.095 -1.770
C13 1.784 -3.280 -1.743
S14 0.090 -3.043 -1.661
C15 -1.469 1.707 1.459
C16 -0.923 2.945 1.772
H17 2.352 2.070 1.852
H18 1.361 -0.129 1.286
H19 -2.037 -1.010 1.645
H20 -0.497 -1.522 0.981
H21 -2.717 -0.046 -0.522
H22 -2.319 -1.747 -0.678
H23 -0.521 0.603 -1.431
H24 1.913 0.055 -1.731
H25 3.537 -2.026 -1.824
H26 2.186 -4.278 -1.773
H27 -2.542 1.616 1.356
H28 -1.552 3.812 1.910

CCCNC(=O)CCO

Double bond: C5=O6

Angles: C1–C2–C3 111°, C2–C3–N4 113°, C3–N4–C5 122°, N4–C5–O6 122°, N4–C5–C7 116°, O6–C5–C7 122°, C5–C7–C8 111°, C7–C8–O9 112°

atom x y z
C1 -1.755 2.607 1.770
C2 -0.592 1.873 1.119
C3 -0.627 0.387 1.443
N4 0.439 -0.360 0.801
C5 0.310 -0.850 -0.451
O6 -0.716 -0.697 -1.104
C7 1.499 -1.625 -0.983
C8 1.376 -1.870 -2.478
O9 0.268 -2.686 -2.787
H10 -1.723 3.672 1.549
H11 -2.706 2.218 1.409
H12 -1.736 2.490 2.855
H13 0.358 2.291 1.459
H14 -0.629 1.990 0.036
H15 -1.570 -0.040 1.104
H16 -0.551 0.231 2.519
H17 1.320 -0.466 1.268
H18 2.420 -1.084 -0.758
H19 1.543 -2.584 -0.463
H20 1.312 -0.911 -3.001
H21 2.261 -2.392 -2.837
H22 -0.499 -2.193 -2.471

CC(=O)CC=C=CC1CC1

Double bonds: C2=O3, C5=C6, C6=C7

Angles: C1–C2–O3 123°, C1–C2–C4 116°, O3–C2–C4 121°, C2–C4–C5 109°, C4–C5–C6 124°, C5–C6–C7 179°, C6–C7–C8 124°, C7–C8–C9 120°, C7–C8–C10 119°, C9–C8–C10 60°, C8–C9–C10 60°, C8–C10–C9 60°

atom x y z
C1 -0.857 -2.319 -0.837
C2 0.506 -2.275 -1.475
O3 0.694 -2.574 -2.634
C4 1.645 -1.796 -0.591
C5 1.673 -0.287 -0.619
C6 1.256 0.463 0.369
C7 0.819 1.205 1.356
C8 -0.586 1.672 1.488
C9 -1.528 1.582 0.327
C10 -1.014 2.926 0.765
H11 -0.886 -3.147 -0.128
H12 -1.040 -1.404 -0.273
H13 -1.622 -2.462 -1.594
H14 1.499 -2.140 0.432
H15 2.576 -2.199 -0.987
H16 2.021 0.178 -1.534
H17 1.522 1.526 2.118
H18 -1.015 1.533 2.471
H19 -2.559 1.345 0.532
H20 -1.136 1.178 -0.595
H21 -0.272 3.400 0.140
H22 -1.695 3.594 1.268

CS/C(C)=C/CN

Double bond: C3=C5

Angles: C1–S2–C3 102°, S2–C3–C4 117°, S2–C3–C5 117°, C4–C3–C5 126°, C3–C5–C6 127°, C5–C6–N7 114°

C3=C5 E: S2 and C6 on opposite sides

atom x y z
C1 -1.168 2.799 -0.686
S2 0.169 2.116 0.313
C3 0.030 0.386 -0.034
C4 -0.121 -0.002 -1.474
C5 0.160 -0.460 0.999
C6 0.276 -1.956 0.935
N7 1.565 -2.477 1.399
H8 -2.129 2.388 -0.384
H9 -1.002 2.632 -1.746
H10 -1.167 3.871 -0.498
H11 -1.112 0.259 -1.844
H12 0.606 0.531 -2.086
H13 0.016 -1.070 -1.623
H14 0.245 -0.030 1.992
H15 0.110 -2.322 -0.075
H16 -0.498 -2.405 1.558
H17 2.313 -2.029 0.885
H18 1.706 -2.231 2.371